## Reaction enthalpies from bond strengths (calculated, gas phase, 298.15 K, bond dissociation enthalpies in kJ/mol, from a machine-learned potential, ±2 kJ/mol)

CCCc1ccccn1 + bromine (BrBr) -> CCCc1cccc(Br)n1 + hydrogen bromide (Br): ΔH -50.0 kJ/mol
  broken: C-H in CCCc1ccccn1 446.8, Br-Br in bromine (BrBr) 192.5
  formed: C-Br in CCCc1cccc(Br)n1 324.6, H-Br in hydrogen bromide (Br) 364.7